Calculated electron affinities of radicals (gas phase, 298.15 K, ±2 kJ/mol)

{"radical": "[CH2]C(=O)N1CCC(C(F)(F)F)CC1", "anion": "[CH2-]C(=O)N1CCC(C(F)(F)F)CC1", "electron_affinity_kj_per_mol": 181}
{"radical": "[S]c1ccnc(-c2ccccc2)c1", "anion": "[S-]c1ccnc(-c2ccccc2)c1", "electron_affinity_kj_per_mol": 285}
{"radical": "[C]#CCCC(Br)(OC)OC", "anion": "[C-]#CCCC(Br)(OC)OC", "electron_affinity_kj_per_mol": 299}